# Heats of reaction (computed, gas phase, 298.15 K, from a machine-learned potential, ±0.8 kcal/mol)

reaction: type | reaction enthalpy (kcal/mol) | Gibbs energy of reaction (kcal/mol)
CC + CN(C)N1CCN(OC=O)CC1 ⇌ CC(=O)ON1CCN(N(C)C)CC1 + C: reverse of the exchange of groups with methane | -8.5 | -8.2
CC(=O)ON1CCN(N(C)C)C(Cl)C1 + Cl ⇌ CC(=O)ON1CCN(N(C)C)CC1 + ClCl: reverse of the chlorination of a saturated carbon | 29.0 | 28.3
CS(=O)(=O)N1CCN(OC(=O)CCl)CC1 + Cl ⇌ CC(=O)ON1CCN(S(C)(=O)=O)CC1 + ClCl: reverse of the chlorination of a saturated carbon | 22.4 | 21.2
CC(=O)ON1CCN(S(C)(=O)=O)CC1Cl + Cl ⇌ CC(=O)ON1CCN(S(C)(=O)=O)CC1 + ClCl: reverse of the chlorination of a saturated carbon | 30.9 | 30.2
CC(=O)ON1CCNC(Cl)C1 + Cl ⇌ CC(=O)ON1CCNCC1 + ClCl: reverse of the chlorination of a saturated carbon | 33.5 | 32.5
O=C(CCl)ON1CCNCC1 + Cl ⇌ CC(=O)ON1CCNCC1 + ClCl: reverse of the chlorination of a saturated carbon | 23.2 | 22.2
CC + CC(C)N1CCN(Br)CC1 ⇌ CC(C)(C)N1CCN(Br)CC1 + C: reverse of the exchange of groups with methane | -4.0 | -2.5
CC(C)(C)N1CCN(Br)C(Cl)C1 + Cl ⇌ CC(C)(C)N1CCN(Br)CC1 + ClCl: reverse of the chlorination of a saturated carbon | 29.8 | 29.1
CC + CC(C)N1CCN(C(=O)O)CC1 ⇌ CC(C)(C)N1CCN(C(=O)O)CC1 + C: reverse of the exchange of groups with methane | -3.6 | -2.1
CNC(=O)N1CCN(C(C)(C)C)CC1 + O ⇌ CC(C)(C)N1CCN(C(=O)O)CC1 + CN: reverse of the condensation of the acid with methylamine | 2.4 | 1.1
CC(C)(C)N1CCN(C(F)(F)F)CC1Cl + Cl ⇌ CC(C)(C)N1CCN(C(F)(F)F)CC1 + ClCl: reverse of the chlorination of a saturated carbon | 34.3 | 33.4
CC(C)(CCl)N1CCN(C(F)(F)F)CC1 + Cl ⇌ CC(C)(C)N1CCN(C(F)(F)F)CC1 + ClCl: reverse of the chlorination of a saturated carbon | 27.6 | 26.6
CC(C)(C)N1CCN(C(=O)O)CC1 + O ⇌ CC(C)(C)N1CCN(C=O)CC1 + OO: reverse of the oxidation of the C(=O)-H group with hydrogen peroxide | 82.1 | 80.7
CC(C)(CCl)N1CCN(C=O)CC1 + Cl ⇌ CC(C)(C)N1CCN(C=O)CC1 + ClCl: reverse of the chlorination of a saturated carbon | 27.7 | 27.0
CC + CC(C)N1CCN(CN)CC1 ⇌ CC(C)(C)N1CCN(CN)CC1 + C: reverse of the exchange of groups with methane | -3.6 | -2.2
CC(C)(C)N1CCN(C(N)Cl)CC1 + Cl ⇌ CC(C)(C)N1CCN(CN)CC1 + ClCl: reverse of the chlorination of a saturated carbon | 36.3 | 35.5